Conformers, computed (isolated molecules, atoms numbered as in the SMILES, hydrogens last, machine-learned potential, ±0.004 eV)

C[S@](=O)[C@H](F)c1ccccc1

conformer: shape | relative energy (eV)
- 1: C1-S2-C4-F5 -60°; S2-C4-C6-C7 101° | 0.000
- 2: C1-S2-C4-F5 53°; S2-C4-C6-C7 -67° | 0.014
- 3: C1-S2-C4-F5 -175°; S2-C4-C6-C7 -108° | 0.015

C[S@](=O)[C@@H](F)c1ccccc1

- 1: C1-S2-C4-F5 -71°; S2-C4-C6-C7 -108° | 0.000
- 2: C1-S2-C4-F5 179°; S2-C4-C6-C7 -67° | 0.053
- 3: C1-S2-C4-F5 50°; S2-C4-C6-C7 -79° | 0.072

CCC[C@](O)(OC)c1ccc(C(F)(F)F)cc1

- 1: C1-C2-C3-C4 177°; C2-C3-C4-O5 -61°; C3-C4-O5-H25 -53°; C3-C4-O6-C7 180°; C3-C4-C8-C9 70° | 0.000
- 2: C1-C2-C3-C4 -179°; C2-C3-C4-O5 177°; C3-C4-O5-H25 174°; C3-C4-O6-C7 55°; C3-C4-C8-C9 -72° | 0.018
- 3: C1-C2-C3-C4 179°; C2-C3-C4-O5 61°; C3-C4-O5-H25 -52°; C3-C4-O6-C7 178°; C3-C4-C8-C9 -104° | 0.021
- 4: C1-C2-C3-C4 -89°; C2-C3-C4-O5 -61°; C3-C4-O5-H25 -53°; C3-C4-O6-C7 180°; C3-C4-C8-C9 -108° | 0.059
- 5: C1-C2-C3-C4 -72°; C2-C3-C4-O5 -174°; C3-C4-O5-H25 -50°; C3-C4-O6-C7 172°; C3-C4-C8-C9 -89° | 0.088

C=COC/C=C\c1ccc([N+](=O)[O-])cc1

- 1: C1-C2-O3-C4 -1°; C2-O3-C4-C5 180°; O3-C4-C5-C6 -96°; C5-C6-C7-C8 -144°; C9-C10-N11-O12 -179° | 0.000
- 2: C1-C2-O3-C4 1°; C2-O3-C4-C5 179°; O3-C4-C5-C6 149°; C5-C6-C7-C8 34°; C9-C10-N11-O12 178° | 0.014
- 3: C1-C2-O3-C4 1°; C2-O3-C4-C5 77°; O3-C4-C5-C6 -137°; C5-C6-C7-C8 -41°; C9-C10-N11-O12 1° | 0.029
- 4: C1-C2-O3-C4 0°; C2-O3-C4-C5 -76°; O3-C4-C5-C6 -90°; C5-C6-C7-C8 -145°; C9-C10-N11-O12 180° | 0.046

C#CCOC(=O)[C@H](O)C(C)(C)C

- 1: C2-C3-O4-C5 80°; C3-O4-C5-O6 5°; O4-C5-C7-O8 -156°; C5-C7-O8-H17 -21°; C5-C7-C9-C10 60°; hydrogen bond O8-H···O6 2.09 Å | 0.000
- 2: C2-C3-O4-C5 177°; C3-O4-C5-O6 2°; O4-C5-C7-O8 -161°; C5-C7-O8-H17 -16°; C5-C7-C9-C10 57°; hydrogen bond O8-H···O6 2.05 Å | 0.018
- 3: C2-C3-O4-C5 175°; C3-O4-C5-O6 2°; O4-C5-C7-O8 -164°; C5-C7-O8-H17 -13°; C5-C7-C9-C10 -68°; hydrogen bond O8-H···O6 2.03 Å | 0.018
- 4: C2-C3-O4-C5 179°; C3-O4-C5-O6 2°; O4-C5-C7-O8 -157°; C5-C7-O8-H17 -20°; C5-C7-C9-C10 -63°; hydrogen bond O8-H···O6 2.08 Å | 0.018
- 5: C2-C3-O4-C5 -81°; C3-O4-C5-O6 -1°; O4-C5-C7-O8 -165°; C5-C7-O8-H17 -11°; C5-C7-C9-C10 172°; hydrogen bond O8-H···O6 2.02 Å | 0.031

CC(C)(C=O)[C@]12CSCC[C@H]1[C@H]1OCC[C@H]1N2

- 1: C1-C2-C4-O5 -48°; C1-C2-C6-C7 -172° | 0.000
- 2: C1-C2-C4-O5 44°; C1-C2-C6-C7 86° | 0.025
- 3: C1-C2-C4-O5 43°; C1-C2-C6-C7 86° | 0.032
- 4: C1-C2-C4-O5 -10°; C1-C2-C6-C7 -56° | 0.098